**Enthalpies of isomers of C3H7O4P (calculated, gas phase, 298.15 K, ±0.8 kJ/mol)**

| isomer | relative enthalpy (kJ/mol) |
| --- | --- |
| C/C=C/OP(=O)(O)O | 0 |
| C/C=C\OP(=O)(O)O | 2 |